Computed geometry (gas phase, Å, at the energy minimum)

50
C18H27N3O2
C 1.3811 0.2600 2.2641
C 0.4643 -2.5377 -0.3597
H -1.3580 -3.6530 -0.3310
C -0.3952 -2.2302 2.7190
C -0.8947 -3.3118 1.7279
C -0.2039 2.3502 -3.7234
H 2.2729 4.5312 -3.0642
C 1.3526 -1.6335 0.4938
C 0.1081 0.2713 3.1247
H 3.0843 2.9990 2.6884
C -1.2863 1.9534 -4.6819
H 1.8003 -2.2196 1.2984
H 0.2870 -2.0655 -1.3289
H -1.2476 2.5936 -5.5634
C 0.8525 1.9427 -1.7607
H 0.2105 0.0189 4.1792
H -1.5449 -1.9910 0.1632
H -0.9867 -2.2907 3.6363
H -2.8971 3.0441 -3.7264
C -2.6602 2.0214 -4.0190
H 2.1367 -0.4188 2.6781
H -0.2385 -4.1834 1.8189
C -0.8944 -2.8618 0.2630
N -0.0745 1.5799 -2.6390
C 0.6195 3.4522 -3.9281
C 0.0483 0.4374 0.0295
N 1.7107 2.9659 -1.8628
C 1.5812 3.7046 -2.9617
H -2.6796 -4.5186 1.4348
H 1.9325 2.2819 3.8362
H -1.0896 0.9297 -5.0044
H 0.6341 -2.4387 3.0200
H 1.0120 -3.4620 -0.5592
C 0.6080 -0.4615 1.1317
H 1.8223 1.4262 -0.0574
H 3.4267 1.4113 3.4170
O 1.9902 1.4810 1.9266
C -0.4848 -0.8100 2.1876
H -1.4896 -0.5881 1.8356
H -0.4158 1.2212 3.0185
H 2.1809 -1.2504 -0.1066
H -2.3402 -4.1345 3.1254
C -2.3083 -3.7454 2.1075
H -3.4343 1.6735 -4.7006
H 0.5249 4.0737 -4.8056
H -2.9932 -2.8967 2.0503
C 2.6421 2.0695 3.0332
N 1.0265 1.1665 -0.6246
H -2.6705 1.4011 -3.1251
O -1.1223 0.4417 -0.2755
SMILES: CCc1ccnc(NC(=O)[C@]23CCC[C@H](C)C[C@H]2C[C@@H]3OC)n1

50
C18H27N3O2
H -3.0764 -1.4715 1.8247
O -3.3113 -0.1826 -1.0980
C 4.3604 -0.2258 -2.1113
C 0.4903 1.0469 3.0080
O 0.5712 1.1794 -0.6287
C -0.4439 0.5216 -0.5717
H 1.0199 2.2752 1.3095
H 3.9980 -2.1011 -1.1209
H -4.7609 -1.1218 -2.1494
C -2.3737 -0.9982 1.1424
H -0.8976 4.0009 1.8093
C 0.4316 2.3671 2.2226
H -1.6030 -0.8319 -1.5634
H 2.3103 1.5968 4.0586
H -4.4282 -1.8472 -0.5608
H -1.8250 -1.7542 0.5841
H 0.6254 -0.4753 1.4714
H 2.5719 0.6718 2.5792
N 1.5830 -1.1854 -1.7462
H -5.3310 -0.3177 -0.6678
C -0.9649 2.9137 1.8837
N -0.6416 -0.6210 -1.3252
H -2.6473 2.7564 0.5555
C -0.0591 -0.1813 2.2726
C 2.4686 -1.7952 -2.5398
C -1.5751 0.9012 0.3923
H -0.1272 1.1806 3.9054
H 1.9923 -0.1399 4.0348
C -1.4400 0.0815 1.7219
C -4.5255 -0.9087 -1.1115
C 0.7017 -2.5055 -3.9459
H 4.3213 0.2007 -3.1132
C 1.9240 0.7786 3.4509
C 0.3117 -1.2359 -2.1253
H -1.6369 2.7202 2.7247
C -2.8997 0.1181 0.2135
H 0.9308 3.1124 2.8475
H 3.7061 0.3595 -1.4683
H -3.6945 0.6766 0.7219
H -0.0986 -1.0184 2.9760
H 2.7719 -2.9772 -4.3242
H 0.3090 -3.0399 -4.8016
H 4.5271 -2.2796 -2.7922
C 2.0627 -2.4780 -3.6818
H 5.3823 -0.1447 -1.7454
C -1.6075 2.4209 0.5769
H -2.0146 0.6276 2.4744
H -1.0996 2.8959 -0.2612
C 3.9052 -1.6834 -2.1247
N -0.1934 -1.8823 -3.1831
SMILES: CCc1ccnc(NC(=O)[C@]23CCC[C@H](C)C[C@@H]2C[C@@H]3OC)n1

36
C13H19NOS2
S 1.8043 1.2702 0.0575
C -0.7381 -0.8222 -1.6387
H 2.2763 -2.8899 1.4627
S 0.8209 -0.8405 3.1752
H 0.9873 -0.9541 0.1984
H 3.8268 -2.2992 2.0982
H 1.3211 0.6843 -2.2332
C -1.9868 3.4947 -1.2149
H -3.7454 -1.5325 -0.6967
H -0.8219 -1.2649 1.4425
H 3.0391 -1.9501 -0.7364
H -0.0430 -2.3232 -2.4907
C -2.8541 -0.9349 -0.8328
O 0.2870 -1.4437 -2.2734
N -1.8380 -1.5339 -1.4660
C 2.9389 -2.0285 1.5334
H -3.0022 3.2759 -1.5435
H 0.0364 -2.7564 1.9156
C 3.1198 -1.3411 0.1603
H -1.1801 -2.0536 2.9845
C -1.5616 2.5374 -0.1001
C 1.9038 -0.4578 0.5118
H 2.8700 -0.0421 2.4124
C 0.7676 1.1816 -1.4421
H -3.6377 0.8023 0.1399
H -1.9529 4.5271 -0.8708
C -1.6204 1.1068 -0.5564
C -2.7901 0.3645 -0.3688
C 2.1702 -0.7700 1.9967
H -1.3331 3.4042 -2.0821
C -0.3910 -1.8215 2.2728
H 0.6273 2.2227 -1.7289
H -0.5567 2.7762 0.2455
H -2.2269 2.6588 0.7550
H 4.0319 -0.7475 0.1266
C -0.5487 0.5011 -1.2136
SMILES: CCc1ccnc(O)c1CS[C@H]1CC[C@@H]1SC

49
C18H26F2N2O
H -2.7632 -2.8820 1.5736
H 0.5074 -2.6476 -2.0246
H -2.2205 2.5054 -2.5911
H -0.8839 2.5882 1.0577
C -0.3517 -1.7706 -0.2603
C -1.0771 -4.8875 -2.2876
H 2.4451 0.4468 0.7596
H -0.5723 0.3005 1.0410
H 1.1736 4.3236 -0.3252
H -1.0307 4.5149 -1.1167
F 2.6511 3.0188 3.9195
C 1.5358 -0.6630 2.3480
H 1.0714 1.7547 -1.0682
H 2.4813 -0.7649 2.8777
C 0.3404 0.4264 0.4583
C -2.0568 -2.8667 0.7536
H -2.0926 -5.3766 -4.1424
C 2.6211 1.8257 3.2594
N -0.9665 1.2721 -1.4260
C 0.8252 3.7801 0.5570
C -1.3174 3.4985 -0.8486
H -3.1165 -4.5698 -2.9516
O 0.5311 -0.7513 -0.3524
H -0.0814 -4.9308 -2.7298
H 2.4029 1.0603 3.9987
C 2.0152 3.0417 1.1724
H 0.6708 2.0941 2.5949
H 2.6468 2.6341 0.3822
C -2.1133 -4.6047 -3.3747
H -1.2746 -5.8620 -1.8390
C 1.5535 0.5272 1.3883
H -2.7378 -4.7072 -0.0979
H 2.6299 3.7627 1.7092
H -1.9180 -3.6436 -3.8487
H -0.7035 0.5662 -2.1007
H -2.3216 3.5310 -0.4311
C 1.6338 1.8872 2.1152
C -2.0414 -3.8843 -0.1774
C -0.2436 -2.7538 -1.2540
C -0.3279 2.8685 0.1607
H 0.7307 -0.5651 3.0786
N -1.2231 -1.8137 0.7281
H 0.4554 4.5320 1.2575
F 3.8833 1.6056 2.7918
C -1.1034 -3.8339 -1.2179
C 0.1346 1.5709 -0.5163
C -1.2776 2.5543 -2.0499
H 1.3695 -1.5868 1.7998
H -0.4935 2.8744 -2.7507
SMILES: CCc1ccnc(O[C@H]2[C@H](C)[C@@H](C(F)F)CC[C@H]3CCN[C@@H]32)c1

49
C18H26F2N2O
H 6.7254 2.3697 0.9465
H -3.3973 -1.4831 -2.5032
C -0.4607 -1.6361 -0.6302
N -1.8731 0.6285 2.1193
H -1.8408 -2.5442 -3.7244
H -3.1996 -2.0856 1.0668
O 0.5370 0.0433 0.9005
H -3.4224 1.2551 3.4074
F -0.9843 -3.7858 -2.4377
C -2.8513 -1.6310 -1.5678
C 1.3227 0.9484 0.2800
H -0.8211 -2.4967 -0.0562
C -1.0633 -2.5267 -2.9599
H -1.0554 0.8722 2.6613
H -1.2450 -1.3964 2.0051
C -3.4411 -0.6874 -0.5234
F 0.1146 -2.2881 -3.5970
H 1.4259 -1.1251 -1.5911
C -3.9956 -0.2432 1.9105
H 1.5862 -1.9121 -0.0188
H 4.5385 2.4364 2.1448
H 5.8870 2.3179 -0.6054
H -3.1885 0.3526 -0.7462
C -1.3534 -1.5064 -1.8774
H -1.0037 0.4599 -0.3758
C 3.3159 2.2698 0.4102
C -1.6543 -0.5996 1.3630
H -2.8341 -0.3878 3.7316
H -1.1578 -0.5316 -2.3363
C -3.0806 -1.0096 0.9248
N 0.9942 1.4062 -0.9127
C -0.6704 -0.3723 0.2388
H 4.6759 3.7844 1.0282
H -4.7589 -0.8816 2.3516
C 4.5858 2.6985 1.0877
C 1.0128 -1.8952 -0.9429
H 3.5935 3.5047 -1.3488
H 1.1342 -2.8561 -1.4340
H 5.7488 0.9637 0.5111
C 2.9711 2.7718 -0.8540
C 2.4707 1.3414 0.9834
H 2.6686 0.9132 1.9562
H 1.5286 2.6824 -2.4348
C -3.0428 0.3476 2.9414
H -4.5288 -0.7566 -0.6051
C 5.8122 2.0493 0.4475
C 1.8206 2.3151 -1.4597
H -3.0499 -2.6610 -1.2544
H -4.4960 0.5672 1.3797
SMILES: CCc1ccnc(O[C@H]2[C@H](C)[C@@H](C(F)F)CC[C@@H]3CCN[C@@H]32)c1

26
C9H10N4O3
N -0.5775 1.2284 -2.1896
C 0.5777 -0.3731 1.6544
C 1.9337 1.5230 2.0711
O -2.8793 1.6555 -2.4056
C 0.0436 0.0069 -2.2919
O -2.0227 -0.3984 -2.6172
O 2.1084 0.7632 -1.2770
N 0.9341 -0.3160 0.3627
H 1.9958 0.0393 -3.1263
H 0.7883 0.5232 3.6048
H 1.7308 -1.1964 -1.8725
H -1.4700 -1.4608 0.1719
H -0.5675 -1.4223 3.1031
C -0.3715 -1.4698 2.0322
H 0.1175 -2.4241 1.8289
C 1.5232 -0.1708 -2.1701
H -2.5818 2.5544 -2.2298
H -2.1847 -0.4454 1.4293
H 2.3586 2.2715 2.7278
C -1.8088 0.8856 -2.3925
N 2.2905 1.5997 0.7936
H -2.3424 -2.2006 1.5177
N -0.7394 -1.0025 -2.5404
C -1.6734 -1.3889 1.2385
C 1.7512 0.6641 0.0142
C 1.0657 0.5541 2.5625
SMILES: CCc1ccnc(OCc2noc(O)n2)n1